Conformers, calculated (isolated molecules, atoms numbered as in the SMILES, hydrogens last, from a machine-learned potential, ±0.004 eV)

O=C(N[C@@H]1CC[C@H]2CNCS[C@@H]2C1)c1ccnnn1:

{"conformer": "1", "shape": "O1-C2-N3-C4 -3°; C2-N3-C4-C5 -83°; O1-C2-C14-C15 -2°; N3 on C4 equatorial; C8 on C7 equatorial; S11 on C12 equatorial; C6 on C7 equatorial; C13 on C12 equatorial", "delta_e_ev": 0.000}
{"conformer": "2", "shape": "O1-C2-N3-C4 -2°; C2-N3-C4-C5 -83°; O1-C2-C14-C15 -2°; N3 on C4 equatorial; C8 on C7 equatorial; S11 on C12 equatorial; C6 on C7 equatorial; C13 on C12 equatorial", "delta_e_ev": 0.118}
{"conformer": "3", "shape": "O1-C2-N3-C4 2°; C2-N3-C4-C5 -152°; O1-C2-C14-C15 1°; N3 on C4 equatorial; C8 on C7 equatorial; S11 on C12 equatorial; C6 on C7 equatorial; C13 on C12 equatorial", "delta_e_ev": 0.118}
{"conformer": "4", "shape": "O1-C2-N3-C4 -1°; C2-N3-C4-C5 62°; O1-C2-C14-C15 0°; N3 on C4 equatorial; C8 on C7 equatorial; S11 on C12 equatorial; C6 on C7 equatorial; C13 on C12 equatorial", "delta_e_ev": 0.184}
{"conformer": "5", "shape": "O1-C2-N3-C4 -2°; C2-N3-C4-C5 -83°; O1-C2-C14-C15 -2°", "delta_e_ev": 0.226}

O=C(N[C@@H]1CC[C@H]2CNCS[C@H]2C1)c1ccnnn1:

{"conformer": "1", "shape": "O1-C2-N3-C4 -2°; C2-N3-C4-C5 -81°; O1-C2-C14-C15 -1°; N3 on C4 equatorial; C8 on C7 equatorial; S11 on C12 axial; C6 on C7 axial; C13 on C12 equatorial", "delta_e_ev": 0.000}
{"conformer": "2", "shape": "O1-C2-N3-C4 2°; C2-N3-C4-C5 -155°; O1-C2-C14-C15 2°; N3 on C4 equatorial; C8 on C7 equatorial; S11 on C12 axial; C6 on C7 axial; C13 on C12 equatorial", "delta_e_ev": 0.109}
{"conformer": "3", "shape": "O1-C2-N3-C4 0°; C2-N3-C4-C5 62°; O1-C2-C14-C15 0°", "delta_e_ev": 0.264}
{"conformer": "4", "shape": "O1-C2-N3-C4 0°; C2-N3-C4-C5 -160°; O1-C2-C14-C15 0°", "delta_e_ev": 0.281}
{"conformer": "5", "shape": "O1-C2-N3-C4 1°; C2-N3-C4-C5 69°; O1-C2-C14-C15 2°", "delta_e_ev": 0.294}

O=C(N[C@@H]1CC[C@@H]2CSN[C@@H]21)c1cccc2ccccc12:

{"conformer": "1", "shape": "O1-C2-N3-C4 -1°; C2-N3-C4-C5 -90°; O1-C2-C12-C13 134°", "delta_e_ev": 0.000}
{"conformer": "2", "shape": "O1-C2-N3-C4 -3°; C2-N3-C4-C5 -84°; O1-C2-C12-C13 -136°", "delta_e_ev": 0.000}
{"conformer": "3", "shape": "O1-C2-N3-C4 1°; C2-N3-C4-C5 -101°; O1-C2-C12-C13 132°", "delta_e_ev": 0.003}
{"conformer": "4", "shape": "O1-C2-N3-C4 -1°; C2-N3-C4-C5 -72°; O1-C2-C12-C13 -136°", "delta_e_ev": 0.107}

O=C(N[C@@H]1CC[C@@H]2CSN[C@H]21)c1cccc2ccccc12:

{"conformer": "1", "shape": "O1-C2-N3-C4 6°; C2-N3-C4-C5 -70°; O1-C2-C12-C13 137°", "delta_e_ev": 0.000}
{"conformer": "2", "shape": "O1-C2-N3-C4 7°; C2-N3-C4-C5 -72°; O1-C2-C12-C13 -134°", "delta_e_ev": 0.005}
{"conformer": "3", "shape": "O1-C2-N3-C4 8°; C2-N3-C4-C5 -160°; O1-C2-C12-C13 129°", "delta_e_ev": 0.011}
{"conformer": "4", "shape": "O1-C2-N3-C4 16°; C2-N3-C4-C5 -144°; O1-C2-C12-C13 60°", "delta_e_ev": 0.020}
{"conformer": "5", "shape": "O1-C2-N3-C4 2°; C2-N3-C4-C5 -74°; O1-C2-C12-C13 41°", "delta_e_ev": 0.038}

O=C(N[C@@H]1CC[C@@H]2NCCCCC[C@H]21)N1CN[C@H]2CCC[C@@H]21:

{"conformer": "1", "shape": "O1-C2-N3-C4 14°; C2-N3-C4-C5 -146°; O1-C2-N15-C16 17°", "delta_e_ev": 0.000}
{"conformer": "2", "shape": "O1-C2-N3-C4 14°; C2-N3-C4-C5 -175°; O1-C2-N15-C16 17°", "delta_e_ev": 0.017}
{"conformer": "3", "shape": "O1-C2-N3-C4 11°; C2-N3-C4-C5 -178°; O1-C2-N15-C16 18°", "delta_e_ev": 0.039}
{"conformer": "4", "shape": "O1-C2-N3-C4 16°; C2-N3-C4-C5 -175°; O1-C2-N15-C16 18°", "delta_e_ev": 0.040}
{"conformer": "5", "shape": "O1-C2-N3-C4 -11°; C2-N3-C4-C5 -74°; O1-C2-N15-C16 -151°", "delta_e_ev": 0.101}

O=C(N[C@@H]1CC[C@H]2NCCCCC[C@@H]21)N1CN[C@@H]2CCC[C@@H]21:

{"conformer": "1", "shape": "O1-C2-N3-C4 -13°; C2-N3-C4-C5 -86°; O1-C2-N15-C16 5°", "delta_e_ev": 0.000}
{"conformer": "2", "shape": "O1-C2-N3-C4 13°; C2-N3-C4-C5 -172°; O1-C2-N15-C16 13°", "delta_e_ev": 0.012}
{"conformer": "3", "shape": "O1-C2-N3-C4 16°; C2-N3-C4-C5 -147°; O1-C2-N15-C16 13°", "delta_e_ev": 0.030}
{"conformer": "4", "shape": "O1-C2-N3-C4 -5°; C2-N3-C4-C5 -170°; O1-C2-N15-C16 -156°", "delta_e_ev": 0.030}
{"conformer": "5", "shape": "O1-C2-N3-C4 -5°; C2-N3-C4-C5 -95°; O1-C2-N15-C16 17°", "delta_e_ev": 0.051}